# Reaction enthalpies from bond strengths (calculated, isolated molecules, 298.15 K, bond dissociation enthalpies in kcal/mol, machine-learned potential, ±0.5 kcal/mol)

Nc1c[nH]c(O)n1 + C (methane) -> COc1nc(N)c[nH]1 + [H][H] (hydrogen)
Broken: O-H in Nc1c[nH]c(O)n1 69.8, C-H in C (methane) 104.7
Formed: O-C in COc1nc(N)c[nH]1 47.4, H-H in [H][H] (hydrogen) 104.1
ΔH = 174.5 - 151.5 = 23.0 kcal/mol